## Computed reaction thermochemistry (isolated molecules, 298.15 K, from a machine-learned potential, ±0.5 kcal/mol)

reaction	reaction enthalpy (kcal/mol)
OC(O)CC(F)(F)F → OC=CC(F)(F)F + O	15.2
OC(O)CCF → O=C(O)CCF + [H][H]	3.3